Cross cut from silver chloride, Ag24Cl24, calculated

Root-mean-square spreads of the atoms along three axes (Å): as cut 4.1 × 3.2 × 3.2, relaxed 3.0 × 2.7 × 2.5

Energy released: 13.0 eV, ±2%

As cut (Å):
Ag (-8.11, -2.73, 0.01); Cl (-8.08, 0.03, -0.03); Cl (-5.38, -2.68, 0.01); Ag (-5.45, 0.01, 0.02); Ag (-2.68, -2.67, 0.01); Cl (-2.72, -0.00, 0.00); Cl (-0.02, -8.14, -0.01); Ag (-0.02, -5.41, -0.02); Ag (0.00, -2.69, -8.10); Cl (0.02, -2.67, -5.38); Ag (-0.02, -2.71, -2.68); Cl (0.03, -2.70, 0.02); Ag (0.00, -2.73, 2.70); Cl (0.02, -2.70, 5.41); Ag (0.01, -2.68, 8.10); Cl (-0.01, 0.00, -8.10); Ag (0.04, 0.02, -5.38); Cl (-0.01, -0.01, -2.72); Ag (0.03, -0.03, 0.02); Cl (0.01, 0.03, 2.71); Ag (-0.01, -0.02, 5.39); Cl (-0.03, 0.01, 8.11); Cl (0.03, 2.70, 0.00); Ag (0.03, 5.39, 0.00); Cl (0.01, 8.09, 0.01); Ag (2.72, -8.09, 0.01); Cl (2.72, -5.42, 0.00); Cl (2.68, -2.68, -8.13); Ag (2.72, -2.69, -5.38); Cl (2.73, -2.67, -2.68); Ag (2.71, -2.70, -0.02); Cl (2.68, -2.70, 2.72); Ag (2.70, -2.70, 5.40); Cl (2.70, -2.71, 8.07); Ag (2.73, -0.03, -8.11); Cl (2.73, 0.01, -5.37); Ag (2.71, -0.02, -2.67); Cl (2.70, -0.03, 0.03); Ag (2.68, -0.01, 2.71); Cl (2.71, -0.00, 5.41); Ag (2.72, -0.00, 8.10); Ag (2.68, 2.70, -0.02); Cl (2.70, 5.39, 0.00); Ag (2.71, 8.13, -0.02); Cl (5.40, -2.70, 0.01); Ag (5.40, -0.01, -0.00); Ag (8.09, -2.72, -0.01); Cl (8.13, 0.02, -0.01)

Relaxed (Å):
Ag (-3.90, -3.06, -0.21); Cl (-4.19, -2.65, 2.14); Cl (-3.85, -3.01, -2.64); Ag (-4.19, -0.46, 1.12); Ag (-3.19, -0.66, -1.93); Cl (-4.21, 1.24, -0.57); Cl (-1.22, -6.28, -0.65); Ag (-1.99, -4.49, -2.07); Ag (1.50, -2.52, -4.85); Cl (0.46, -4.17, -3.34); Ag (0.45, -3.17, -1.00); Cl (-1.27, -1.60, -0.04); Ag (-1.54, -1.72, 2.53); Cl (-0.67, -2.92, 4.50); Ag (0.66, -1.00, 4.94); Cl (1.34, -0.78, -6.53); Ag (0.24, 0.14, -4.66); Cl (-1.21, 0.73, -2.85); Ag (-1.64, 1.50, 0.17); Cl (-2.04, 0.89, 2.65); Ag (0.18, 1.63, 3.49); Cl (1.90, 0.99, 5.23); Cl (-0.75, 3.68, -0.82); Ag (0.24, 3.93, 1.30); Cl (1.23, 4.10, 3.43); Ag (1.11, -6.12, -1.05); Cl (3.50, -6.09, -1.41); Cl (4.21, -2.70, -4.71); Ag (3.56, -4.18, -2.94); Cl (2.74, -1.86, -1.30); Ag (3.88, -4.26, 0.19); Cl (1.34, -4.06, 1.35); Ag (1.91, -3.40, 3.63); Cl (3.30, -2.64, 5.43); Ag (3.94, -0.55, -3.47); Cl (2.41, 1.47, -3.20); Ag (0.81, -0.02, -1.45); Cl (1.39, 0.68, 1.03); Ag (2.48, -1.54, 1.45); Cl (4.86, 0.93, 2.58); Ag (3.83, -0.71, 4.06); Ag (1.61, 2.86, -1.27); Cl (3.48, 3.95, 0.09); Ag (3.02, 2.63, 2.42); Cl (4.86, -2.65, 1.71); Ag (4.59, 2.13, -0.95); Ag (5.14, -0.47, 0.41); Cl (5.86, 0.31, -1.82)